Electron affinities of radicals (computed, isolated molecules, 298.15 K, ±2 kJ/mol)

radical: anion; electron affinity (kJ/mol)
[CH2]C(=O)c1cc(CC)ccn1: [CH2-]C(=O)c1cc(CC)ccn1; 192.0
[O]N=C(Cc1ccccc1)c1ccc(Cl)cc1: [O-]N=C(Cc1ccccc1)c1ccc(Cl)cc1; 222.5
CC(C)c1cscc1C[NH]: CC(C)c1cscc1C[NH-]; 109.9